Conformers of O=C1CC[C@H](F)C[C@H]1Br, computed (isolated molecules, atoms numbered as in the SMILES, hydrogens last, ±0.1 kcal/mol)

conformer: shape | energy above the lowest (kcal/mol)
1: differs in other angles | 0.00
2: differs in other angles | 0.52
3: differs in other angles | 3.85